**Conformers, computed (gas phase, atoms numbered as in the SMILES, hydrogens last, machine-learned potential, ±0.1 kcal/mol)**

**C=Cc1cccc(S)n1**

| conformer | shape | ΔE (kcal/mol) |
| --- | --- | --- |
| 1 | C1-C2-C3-C4 180°; C6-C7-S8-H16 180° | 0.00 |
| 2 | C1-C2-C3-C4 -5°; C6-C7-S8-H16 -179° | 0.80 |
| 3 | C1-C2-C3-C4 9°; C6-C7-S8-H16 0° | 1.72 |

**CC/C=C(/O)CCO**

| conformer | shape | ΔE (kcal/mol) |
| --- | --- | --- |
| 1 | C1-C2-C3-C4 111°; C3-C4-O5-H15 163°; C3-C4-C6-C7 -122°; C4-C6-C7-O8 -68°; C6-C7-O8-H20 169°; hydrogen bond O5-H···O8 1.91 Å | 0.00 |
| 2 | C1-C2-C3-C4 -108°; C3-C4-O5-H15 162°; C3-C4-C6-C7 -122°; C4-C6-C7-O8 -68°; C6-C7-O8-H20 170°; hydrogen bond O5-H···O8 1.91 Å | 0.02 |
| 3 | C1-C2-C3-C4 -111°; C3-C4-O5-H15 -2°; C3-C4-C6-C7 117°; C4-C6-C7-O8 73°; C6-C7-O8-H20 -48° | 0.04 |
| 4 | C1-C2-C3-C4 -112°; C3-C4-O5-H15 162°; C3-C4-C6-C7 -128°; C4-C6-C7-O8 -66°; C6-C7-O8-H20 -73°; hydrogen bond O5-H···O8 1.90 Å | 0.52 |
| 5 | C1-C2-C3-C4 -109°; C3-C4-O5-H15 2°; C3-C4-C6-C7 -100°; C4-C6-C7-O8 -177°; C6-C7-O8-H20 69° | 1.42 |